# Calculated enthalpies of isomers of C13H20F3N3O4S (isolated molecules, 298.15 K, from a machine-learned potential, ±0.3 kcal/mol)

isomer: enthalpy above the lowest of these (kcal/mol)
CN(C)[C@H]1N[C@H](/C=C(\OC(F)(F)F)[C@H]2CCOC2)[C@H]([N+](=O)[O-])CS1: 0.0
CN(C)[C@H]1N[C@H](/C=C(\OC(F)(F)F)[C@@H]2CCOC2)[C@H]([N+](=O)[O-])CS1: 2.1
CN(C)[C@H]1N[C@H](/C=C(/OC(F)(F)F)[C@@H]2CCOC2)[C@H]([N+](=O)[O-])CS1: 2.1
CN(C)[C@H]1N[C@H](/C=C(/OC(F)(F)F)[C@@H]2CCOC2)[C@@H]([N+](=O)[O-])CS1: 3.4